Computed enthalpies of isomers of C12H17N3O3S (gas phase, 298.15 K, machine-learned potential, ±0.04 eV):

isomer	enthalpy above the lowest of these (eV)
CC(=O)Nc1ccc2c(c1)[C@@H](N)[C@@H](S(N)(=O)=O)CC2	0.000
NC(=O)[C@@H]1CCC[C@@H](OCNC(=O)c2ccns2)C1	0.164
C[C@@]12C[C@@H](CN)C[C@@H]1C[C@H](OC(=O)c1ncns1)O2	0.706
NS(=O)(=O)/C=C/[C@H]1CC[C@H](Oc2ccnnc2)CC1	2.781
C[C@@H]1[C@@H]2[C@@H](Cc3ncsn3)C[C@H](O)[C@@H](O)[C@@]21/C=N/O	3.205
CN[C@@H]1CCS[C@H](C(=O)C[C@H]2Cc3nnoc3C2)O1	3.517